Calculated bond lengths and angles (isolated molecules, atoms numbered as in the SMILES, hydrogens last):

C=C[C@@H]1C[C@@H](C=O)OC1=O

{"bond": "C1=C2", "length_angstrom": 1.331}
{"bond": "C2-C3", "length_angstrom": 1.496}
{"bond": "C3-C4", "length_angstrom": 1.522}
{"bond": "C4-C5", "length_angstrom": 1.523}
{"bond": "C5-C6", "length_angstrom": 1.519}
{"bond": "C6=O7", "length_angstrom": 1.204}
{"bond": "C5-O8", "length_angstrom": 1.434}
{"bond": "O8-C9", "length_angstrom": 1.364}
{"bond": "C9=O10", "length_angstrom": 1.192}
{"bond": "C9-C3", "length_angstrom": 1.523}
{"bond": "C1-H11", "length_angstrom": 1.080}
{"bond": "C1-H12", "length_angstrom": 1.081}
{"bond": "C2-H13", "length_angstrom": 1.083}
{"bond": "C3-H14", "length_angstrom": 1.097}
{"bond": "C4-H15", "length_angstrom": 1.086}
{"bond": "C4-H16", "length_angstrom": 1.089}
{"bond": "C5-H17", "length_angstrom": 1.090}
{"bond": "C6-H18", "length_angstrom": 1.103}

{"angle": "C1-C2-C3", "value_degrees": 124.5}
{"angle": "C2-C3-C4", "value_degrees": 118.0}
{"angle": "C2-C3-C9", "value_degrees": 112.1}
{"angle": "C4-C3-C9", "value_degrees": 103.0}
{"angle": "C3-C4-C5", "value_degrees": 101.7}
{"angle": "C4-C5-C6", "value_degrees": 113.5}
{"angle": "C4-C5-O8", "value_degrees": 106.4}
{"angle": "C6-C5-O8", "value_degrees": 108.4}
{"angle": "C5-C6-O7", "value_degrees": 123.1}
{"angle": "C5-O8-C9", "value_degrees": 110.1}
{"angle": "O8-C9-O10", "value_degrees": 122.2}
{"angle": "O8-C9-C3", "value_degrees": 109.3}
{"angle": "O10-C9-C3", "value_degrees": 128.4}

C=C[C@@H]1C[C@H](C=O)OC1=O

{"bond": "C1=C2", "length_angstrom": 1.331}
{"bond": "C2-C3", "length_angstrom": 1.496}
{"bond": "C3-C4", "length_angstrom": 1.520}
{"bond": "C4-C5", "length_angstrom": 1.531}
{"bond": "C5-C6", "length_angstrom": 1.507}
{"bond": "C6=O7", "length_angstrom": 1.204}
{"bond": "C5-O8", "length_angstrom": 1.432}
{"bond": "O8-C9", "length_angstrom": 1.363}
{"bond": "C9=O10", "length_angstrom": 1.192}
{"bond": "C9-C3", "length_angstrom": 1.523}
{"bond": "C1-H11", "length_angstrom": 1.080}
{"bond": "C1-H12", "length_angstrom": 1.082}
{"bond": "C2-H13", "length_angstrom": 1.083}
{"bond": "C3-H14", "length_angstrom": 1.097}
{"bond": "C4-H15", "length_angstrom": 1.086}
{"bond": "C4-H16", "length_angstrom": 1.092}
{"bond": "C5-H17", "length_angstrom": 1.090}
{"bond": "C6-H18", "length_angstrom": 1.104}

{"angle": "C1-C2-C3", "value_degrees": 124.5}
{"angle": "C2-C3-C4", "value_degrees": 118.0}
{"angle": "C2-C3-C9", "value_degrees": 112.1}
{"angle": "C4-C3-C9", "value_degrees": 102.6}
{"angle": "C3-C4-C5", "value_degrees": 101.6}
{"angle": "C4-C5-C6", "value_degrees": 111.8}
{"angle": "C4-C5-O8", "value_degrees": 105.4}
{"angle": "C6-C5-O8", "value_degrees": 108.7}
{"angle": "C5-C6-O7", "value_degrees": 122.5}
{"angle": "C5-O8-C9", "value_degrees": 110.5}
{"angle": "O8-C9-O10", "value_degrees": 122.5}
{"angle": "O8-C9-C3", "value_degrees": 109.2}
{"angle": "O10-C9-C3", "value_degrees": 128.4}

C=C[C@@H]1C[C@@H](CC)C(=O)O1

{"bond": "C1=C2", "length_angstrom": 1.330}
{"bond": "C2-C3", "length_angstrom": 1.499}
{"bond": "C3-C4", "length_angstrom": 1.533}
{"bond": "C4-C5", "length_angstrom": 1.524}
{"bond": "C5-C6", "length_angstrom": 1.519}
{"bond": "C6-C7", "length_angstrom": 1.521}
{"bond": "C5-C8", "length_angstrom": 1.518}
{"bond": "C8=O9", "length_angstrom": 1.196}
{"bond": "C8-O10", "length_angstrom": 1.359}
{"bond": "O10-C3", "length_angstrom": 1.436}
{"bond": "C1-H11", "length_angstrom": 1.080}
{"bond": "C1-H12", "length_angstrom": 1.081}
{"bond": "C2-H13", "length_angstrom": 1.084}
{"bond": "C3-H14", "length_angstrom": 1.089}
{"bond": "C4-H15", "length_angstrom": 1.087}
{"bond": "C4-H16", "length_angstrom": 1.091}
{"bond": "C5-H17", "length_angstrom": 1.095}
{"bond": "C6-H18", "length_angstrom": 1.090}
{"bond": "C6-H19", "length_angstrom": 1.092}
{"bond": "C7-H20", "length_angstrom": 1.090}
{"bond": "C7-H21", "length_angstrom": 1.088}
{"bond": "C7-H22", "length_angstrom": 1.090}

{"angle": "C1-C2-C3", "value_degrees": 124.7}
{"angle": "C2-C3-C4", "value_degrees": 112.6}
{"angle": "C2-C3-O10", "value_degrees": 110.9}
{"angle": "C4-C3-O10", "value_degrees": 104.7}
{"angle": "C3-C4-C5", "value_degrees": 102.1}
{"angle": "C4-C5-C6", "value_degrees": 116.3}
{"angle": "C4-C5-C8", "value_degrees": 102.4}
{"angle": "C6-C5-C8", "value_degrees": 112.3}
{"angle": "C5-C6-C7", "value_degrees": 112.2}
{"angle": "C5-C8-O9", "value_degrees": 128.0}
{"angle": "C5-C8-O10", "value_degrees": 109.9}
{"angle": "O9-C8-O10", "value_degrees": 122.1}
{"angle": "C8-O10-C3", "value_degrees": 110.4}

C=C[C@@H]1C[C@@H](CN)OC1=O

{"bond": "C1=C2", "length_angstrom": 1.331}
{"bond": "C2-C3", "length_angstrom": 1.497}
{"bond": "C3-C4", "length_angstrom": 1.521}
{"bond": "C4-C5", "length_angstrom": 1.532}
{"bond": "C5-C6", "length_angstrom": 1.516}
{"bond": "C6-N7", "length_angstrom": 1.459}
{"bond": "C5-O8", "length_angstrom": 1.443}
{"bond": "O8-C9", "length_angstrom": 1.355}
{"bond": "C9=O10", "length_angstrom": 1.196}
{"bond": "C9-C3", "length_angstrom": 1.520}
{"bond": "C1-H11", "length_angstrom": 1.082}
{"bond": "C1-H12", "length_angstrom": 1.080}
{"bond": "C2-H13", "length_angstrom": 1.083}
{"bond": "C3-H14", "length_angstrom": 1.094}
{"bond": "C4-H15", "length_angstrom": 1.087}
{"bond": "C4-H16", "length_angstrom": 1.089}
{"bond": "C5-H17", "length_angstrom": 1.089}
{"bond": "C6-H18", "length_angstrom": 1.091}
{"bond": "C6-H19", "length_angstrom": 1.094}
{"bond": "N7-H20", "length_angstrom": 1.012}
{"bond": "N7-H21", "length_angstrom": 1.010}

{"angle": "C1-C2-C3", "value_degrees": 125.2}
{"angle": "C2-C3-C4", "value_degrees": 118.1}
{"angle": "C2-C3-C9", "value_degrees": 111.6}
{"angle": "C4-C3-C9", "value_degrees": 103.5}
{"angle": "C3-C4-C5", "value_degrees": 104.0}
{"angle": "C4-C5-C6", "value_degrees": 115.0}
{"angle": "C4-C5-O8", "value_degrees": 105.7}
{"angle": "C6-C5-O8", "value_degrees": 108.6}
{"angle": "C5-C6-N7", "value_degrees": 110.5}
{"angle": "C5-O8-C9", "value_degrees": 111.5}
{"angle": "O8-C9-O10", "value_degrees": 122.2}
{"angle": "O8-C9-C3", "value_degrees": 110.0}
{"angle": "O10-C9-C3", "value_degrees": 127.8}

C=C[C@@H]1C[C@H](CN)OC1=O

{"bond": "C1=C2", "length_angstrom": 1.331}
{"bond": "C2-C3", "length_angstrom": 1.495}
{"bond": "C3-C4", "length_angstrom": 1.521}
{"bond": "C4-C5", "length_angstrom": 1.523}
{"bond": "C5-C6", "length_angstrom": 1.513}
{"bond": "C6-N7", "length_angstrom": 1.456}
{"bond": "C5-O8", "length_angstrom": 1.446}
{"bond": "O8-C9", "length_angstrom": 1.355}
{"bond": "C9=O10", "length_angstrom": 1.195}
{"bond": "C9-C3", "length_angstrom": 1.523}
{"bond": "C1-H11", "length_angstrom": 1.080}
{"bond": "C1-H12", "length_angstrom": 1.081}
{"bond": "C2-H13", "length_angstrom": 1.083}
{"bond": "C3-H14", "length_angstrom": 1.097}
{"bond": "C4-H15", "length_angstrom": 1.089}
{"bond": "C4-H16", "length_angstrom": 1.088}
{"bond": "C5-H17", "length_angstrom": 1.093}
{"bond": "C6-H18", "length_angstrom": 1.095}
{"bond": "C6-H19", "length_angstrom": 1.091}
{"bond": "N7-H20", "length_angstrom": 1.011}
{"bond": "N7-H21", "length_angstrom": 1.010}

{"angle": "C1-C2-C3", "value_degrees": 124.6}
{"angle": "C2-C3-C4", "value_degrees": 118.3}
{"angle": "C2-C3-C9", "value_degrees": 112.1}
{"angle": "C4-C3-C9", "value_degrees": 102.5}
{"angle": "C3-C4-C5", "value_degrees": 102.3}
{"angle": "C4-C5-C6", "value_degrees": 115.7}
{"angle": "C4-C5-O8", "value_degrees": 105.1}
{"angle": "C6-C5-O8", "value_degrees": 107.7}
{"angle": "C5-C6-N7", "value_degrees": 110.3}
{"angle": "C5-O8-C9", "value_degrees": 110.7}
{"angle": "O8-C9-O10", "value_degrees": 122.5}
{"angle": "O8-C9-C3", "value_degrees": 109.3}
{"angle": "O10-C9-C3", "value_degrees": 128.1}

C=C[C@@H]1C[C@H](CO)OC1=O

{"bond": "C1=C2", "length_angstrom": 1.331}
{"bond": "C2-C3", "length_angstrom": 1.495}
{"bond": "C3-C4", "length_angstrom": 1.521}
{"bond": "C4-C5", "length_angstrom": 1.523}
{"bond": "C5-C6", "length_angstrom": 1.513}
{"bond": "C6-O7", "length_angstrom": 1.410}
{"bond": "C5-O8", "length_angstrom": 1.445}
{"bond": "O8-C9", "length_angstrom": 1.358}
{"bond": "C9=O10", "length_angstrom": 1.194}
{"bond": "C9-C3", "length_angstrom": 1.522}
{"bond": "C1-H11", "length_angstrom": 1.081}
{"bond": "C1-H12", "length_angstrom": 1.080}
{"bond": "C2-H13", "length_angstrom": 1.083}
{"bond": "C3-H14", "length_angstrom": 1.097}
{"bond": "C4-H15", "length_angstrom": 1.090}
{"bond": "C4-H16", "length_angstrom": 1.087}
{"bond": "C5-H17", "length_angstrom": 1.093}
{"bond": "C6-H18", "length_angstrom": 1.089}
{"bond": "C6-H19", "length_angstrom": 1.093}
{"bond": "O7-H20", "length_angstrom": 0.961}

{"angle": "C1-C2-C3", "value_degrees": 124.6}
{"angle": "C2-C3-C4", "value_degrees": 118.3}
{"angle": "C2-C3-C9", "value_degrees": 112.1}
{"angle": "C4-C3-C9", "value_degrees": 102.5}
{"angle": "C3-C4-C5", "value_degrees": 102.4}
{"angle": "C4-C5-C6", "value_degrees": 115.3}
{"angle": "C4-C5-O8", "value_degrees": 105.1}
{"angle": "C6-C5-O8", "value_degrees": 107.2}
{"angle": "C5-C6-O7", "value_degrees": 112.0}
{"angle": "C5-O8-C9", "value_degrees": 110.7}
{"angle": "O8-C9-O10", "value_degrees": 122.4}
{"angle": "O8-C9-C3", "value_degrees": 109.2}
{"angle": "O10-C9-C3", "value_degrees": 128.3}